Geometry, computed (isolated molecules, Å, at the energy minimum)

O=C(O[C@@H]1CC[C@@H]2[C@H](CC[C@H]3CSCC[C@@H]32)C1)[C@H]1CCCSC1, C19H30O2S2:

Rotational constants (GHz): 0.712, 0.071, 0.068

53
O=C(O[C@@H]1CC[C@@H]2[C@H](CC[C@H]3CSCC[C@@H]32)C1)[C@H]1CCCSC1
C -0.5567 2.9593 -0.7870
H 4.0546 4.2180 -0.2552
H 1.6514 3.0947 2.2493
C 0.4889 -0.8584 0.9920
C -2.4859 -3.6575 -2.0984
C 1.7818 5.3641 1.1264
C 0.2617 1.6784 -0.5206
H 1.1319 1.6648 -1.1882
H -2.3675 -6.6639 -0.4583
H -1.0012 -4.9795 0.7401
H -3.1651 -6.1167 1.0129
H 1.1145 5.5720 1.9648
H 0.9971 -0.9898 -1.0880
H 1.7147 0.3130 2.3296
C -2.8512 -5.8066 0.0138
H 2.3359 0.1698 0.6987
C 1.7317 2.8501 1.1853
H -0.4238 -0.7784 1.5893
C -1.3451 -4.1690 -1.2230
H -0.0880 1.7805 1.5701
H -0.7028 4.0180 1.1028
H 3.3082 2.0172 -0.0440
H -4.6098 -4.5931 -0.3218
H 1.7624 6.2225 0.4552
H 0.9735 -1.8032 1.2367
C 4.0411 3.8546 0.7714
C 0.7863 1.6568 0.9186
O 0.9018 -3.3452 -0.9699
H -0.8455 -4.9952 -1.7300
C -0.5934 0.4503 -0.8300
H 5.0759 3.6820 1.0616
C 0.1074 -0.8406 -0.4741
C 1.4207 0.3134 1.2779
H -2.1101 -3.2951 -3.0547
H -1.6194 2.7341 -0.6754
H -3.0027 -2.8334 -1.6073
C -0.2827 -3.1203 -0.9894
H -0.4132 3.2675 -1.8246
C 3.2122 2.5686 0.8966
H -4.7741 -6.2593 -0.8755
C -4.0809 -5.4234 -0.7951
H -0.8781 0.4439 -1.8843
S -3.6689 -4.9626 -2.4921
O -0.8201 -1.9080 -0.7692
H 1.8080 4.0715 -0.5780
S 3.4489 5.1848 1.8435
H 3.6299 1.9396 1.6827
H -0.4944 5.0658 -0.2862
H -2.3227 -3.8202 0.6608
C 1.3163 4.1041 0.4014
H -1.5180 0.5065 -0.2470
C -1.8540 -4.6600 0.1392
C -0.1814 4.1135 0.1465

c1nnnc2c1N[C@@H]1CC[C@H]21, C7H8N4:

Rotational constants (GHz): 2.530, 1.013, 0.810

19
c1nnnc2c1N[C@@H]1CC[C@H]21
H 1.8276 -1.1986 1.1769
N -1.5337 0.8232 2.7036
C 1.1021 0.6253 0.0878
C -2.5026 0.4637 0.6238
N -0.8620 0.3783 -1.2963
H 0.2824 -1.9185 -0.6363
C 0.5848 0.1501 -1.3005
H -3.4388 0.3185 0.1034
N -2.5928 0.6391 1.9542
H 1.6488 1.5628 0.1606
H 2.9521 -0.5402 -0.0259
C 1.9035 -0.6883 0.2202
C -1.2678 0.4769 0.0139
H -1.4352 -0.1332 -1.9466
H 1.0497 0.6046 -2.1705
C 1.0972 -1.2751 -0.9656
H 1.6617 -1.7849 -1.7421
N -0.2983 0.8345 2.1677
C -0.1787 0.6618 0.8717

C#Cc1cc(C)oc1C(=O)O, C8H6O3:

Rotational constants (GHz): 1.482, 1.029, 0.609

17
C#Cc1cc(C)oc1C(=O)O
C 2.2062 -0.0473 0.6452
C 0.8081 -0.0877 0.2177
H -1.0982 -2.6754 -2.0563
H -0.2291 4.3730 1.2123
C -0.9295 -1.1269 -0.6109
O 2.9668 -0.9783 0.5854
C -1.6095 -2.3203 -1.1632
O 2.5462 1.1656 1.1185
H 3.4753 1.0966 1.3711
H -2.6350 -2.0709 -1.4205
C -1.3368 0.1442 -0.3599
O 0.3724 -1.2789 -0.2642
C -0.2062 0.8347 0.1841
H -1.6164 -3.1301 -0.4353
C -0.2182 3.3532 0.9179
H -2.3151 0.5553 -0.5323
C -0.1810 2.1931 0.5903

Clc1ccc([C@@H]2O[C@H]2Oc2ccccc2)cc1, C14H11ClO2:

Rotational constants (GHz): 1.678, 0.136, 0.131

28
Clc1ccc([C@@H]2O[C@H]2Oc2ccccc2)cc1
C 1.3811 -0.3290 -2.4789
C -0.1556 -0.2454 -0.1840
C -1.7806 0.5798 4.3309
H -2.6758 0.6241 4.9327
H 1.4405 1.6403 4.3839
C 1.3749 -0.1865 -4.8930
O 0.6540 -1.2022 0.4664
H -2.6619 -0.6018 2.7798
C 0.5479 1.1548 4.0186
O -0.7574 -0.6271 -1.3590
C 0.5505 0.4706 2.8099
C 2.0604 -0.1787 -3.6863
H 3.1350 -0.0646 -3.6745
H 1.4575 0.4047 2.2257
H 1.9106 -0.0730 -5.8240
H -0.5520 -0.3573 -5.8287
C -0.6051 -0.1573 2.3510
C -0.0087 -0.3470 -4.8946
C -1.7638 -0.1049 3.1225
H -1.3717 -1.6413 0.9316
H 0.2457 0.7636 -0.1902
H -1.7741 -0.6054 -3.6796
C -0.6242 -0.8648 1.0488
C -0.0010 -0.4721 -2.4992
H 1.9264 -0.3585 -1.5471
C -0.7005 -0.4872 -3.7011
C -0.6212 1.2066 4.7664
Cl -0.6307 2.0594 6.2724

CCOc1ccc(C#N)cc1, C9H9NO:

Rotational constants (GHz): 4.715, 0.489, 0.446

20
CCOc1ccc(C#N)cc1
C -1.0742 1.2879 0.1545
C 0.8883 0.5037 1.9590
N 0.4153 2.9307 4.4425
C 0.0873 1.6065 2.2400
H 1.3481 -1.0653 0.5843
C 0.7171 -0.2132 0.7799
H -1.2246 -2.3464 -2.9493
O -0.5171 -0.4405 -1.2998
C 0.2858 -1.5668 -1.6402
H -1.5214 2.8518 1.5430
H -1.8282 1.5720 -0.5645
C -0.8999 1.9955 1.3259
C 0.2699 2.3382 3.4574
C -0.1784 -2.0516 -2.9900
H 1.3366 -1.2690 -1.6692
H -0.0674 -1.2650 -3.7329
H 0.1669 -2.3422 -0.8796
H 0.4143 -2.9104 -3.3001
H 1.6487 0.2034 2.6650
C -0.2669 0.1805 -0.1261

trimethyl phosphite (COP(OC)OC), C3H9O3P:

Rotational constants (GHz): 2.441, 2.165, 1.386

16
COP(OC)OC
H -0.9130 -2.6165 1.0434
H -0.6334 -3.2424 -0.5941
H 2.0434 -0.2654 -1.7555
C 1.8169 0.6677 -1.2471
O 1.7432 0.4478 0.1668
H 2.6150 1.3849 -1.4095
O 0.3031 -1.4828 -0.2101
H -0.5029 2.5941 0.8746
C -0.8124 -2.3455 -0.0095
O -0.7897 0.6230 0.2855
H -1.1436 1.5178 2.1339
H -1.7283 -1.8624 -0.3452
H -2.1800 2.0192 0.7812
P 0.4729 -0.2584 0.8390
H 0.8762 1.0668 -1.6215
C -1.1675 1.7522 1.0685